Conformers of N[C@@H]1O[C@@H](C=O)[C@]2(Cl)C[C@H](S)C[C@H](N/C=N/O)[C@]12C/N=N/C1CC1 (calculated, isolated molecules, atoms numbered as in the SMILES, hydrogens last, machine-learned potential, ±0.1 kcal/mol)

{"conformer": "1", "shape": "H25-N1-C2-O3 -56°; O3-C4-C5-O6 -141°; C9-C10-S11-H33 -61°; C12-C13-N14-C15 52°; C13-N14-C15-N16 137°; hydrogen bond N14-H···N20 2.08 Å", "delta_e_kcal_per_mol": 0.00}
{"conformer": "2", "shape": "H25-N1-C2-O3 -73°; O3-C4-C5-O6 11°; C9-C10-S11-H33 -67°; C12-C13-N14-C15 79°; C13-N14-C15-N16 -14°; hydrogen bond N14-H···O3 2.03 Å", "delta_e_kcal_per_mol": 0.55}
{"conformer": "3", "shape": "H25-N1-C2-O3 -131°; O3-C4-C5-O6 -158°; C9-C10-S11-H33 -98°; C12-C13-N14-C15 85°; C13-N14-C15-N16 -11°; C4 on C7 axial; Cl8 on C7 equatorial; S11 on C10 axial; N14 on C13 axial; C19 on C18 axial; C2 on C18 equatorial; hydrogen bond N14-H···O3 1.97 Å", "delta_e_kcal_per_mol": 1.96}
{"conformer": "4", "shape": "H25-N1-C2-O3 166°; O3-C4-C5-O6 -149°; C9-C10-S11-H33 68°; C12-C13-N14-C15 75°; C13-N14-C15-N16 -12°; hydrogen bond N1-H···N20 2.28 Å; hydrogen bond N14-H···O3 2.18 Å", "delta_e_kcal_per_mol": 2.81}
{"conformer": "5", "shape": "H25-N1-C2-O3 -55°; O3-C4-C5-O6 -5°; C9-C10-S11-H33 -82°; C12-C13-N14-C15 65°; C13-N14-C15-N16 135°; C4 on C7 axial; Cl8 on C7 equatorial; S11 on C10 axial; N14 on C13 axial; C19 on C18 axial; C2 on C18 equatorial; hydrogen bond N14-H···N1 2.14 Å", "delta_e_kcal_per_mol": 5.95}